Calculated forces (±0.00018 hartree/bohr), one bond to hydrogen stretched or pressed. Atoms in the order of the SMILES, hydrogens last

molecule                       bond     relaxed length (bohr)  length (bohr)  force on H, away from its neighbour (hartree/bohr)  energy above the relaxed shape (hartree)
C=C(CO/C=C\Cc1ccccc1)CC(=O)O   C14–H32  2.060                  2.264          -0.0515                                             0.0059
CC(C)CC[S@](C)=O               C4–H16   2.063                  2.270          -0.0509                                             0.0058
COc1ccc(/C=C\C=N\C(C)C)cc1     C12–H27  2.056                  2.264          -0.0514                                             0.0059
CN(C)/C=C/[C@H](O)c1ccc(N)cc1  C4–H21   2.050                  2.665          -0.0900                                             0.0374
NC[C@H](N)C(=O)NCOC(F)(F)F     N4–H19   1.908                  1.678          0.1574                                              0.0158
C=CC/C(CS(C)(=O)=O)=N\C        C11–H24  2.063                  2.270          -0.0507                                             0.0058